Bonds broken and formed (computed, isolated molecules, 298.15 K, bond dissociation enthalpies in kcal/mol, from a machine-learned potential, ±0.6 kcal/mol)

O=C(C=C(O)C1CC1)Cc1ccc([N+](=O)[O-])cc1 + C -> CO + O=C(C=CC1CC1)Cc1ccc([N+](=O)[O-])cc1; broken O-C in O=C(C=C(O)C1CC1)Cc1ccc([N+](=O)[O-])cc1 119.7, C-H in C 104.7; formed O-C in CO 91.8, C-H in O=C(C=CC1CC1)Cc1ccc([N+](=O)[O-])cc1 105.5; ΔH 224.4 - 197.3 = 27.1 kcal/mol

CS(=O)CCC(F)(F)F + C -> CC(F)(F)F + CCS(C)=O; broken C-C in CS(=O)CCC(F)(F)F 99.1, C-H in C 104.7; formed C-C in CC(F)(F)F 102.9, C-H in CCS(C)=O 100.3; ΔH 203.8 - 203.2 = 0.6 kcal/mol